## Computed vibrations (gas phase, harmonic)

### CC(=O)CCOCOCCO, C7H14O4

Frequencies (harmonic, cm-1): 41, 62, 77, 101, 106, 159, 167, 214, 214, 286, 326, 367, 406, 454, 472, 517, 558, 563, 611, 766, 833, 838, 902, 948, 965, 1016, 1022, 1041, 1101, 1111, 1124, 1141, 1186, 1201, 1213, 1247, 1262, 1298, 1312, 1332, 1382, 1398, 1404, 1411, 1421, 1450, 1459, 1476, 1487, 1492, 1500, 1507, 1515, 1536, 1771, 3010, 3020, 3034, 3041, 3042, 3046, 3085, 3086, 3087, 3097, 3103, 3116, 3160, 3686
Zero-point energy: 5.851 eV
Entropy at 298.15 K (vibrations below 60 cm^-1 counted as 60): 462.0 J/(mol K)
Rotational constants (GHz): 1.405, 0.897, 0.696

### CC(=O)CCOCOCO, C6H12O4

Frequencies (harmonic, cm-1): 34, 67, 98, 120, 138, 170, 184, 227, 282, 381, 418, 445, 504, 531, 576, 633, 687, 771, 824, 930, 941, 953, 1012, 1058, 1062, 1104, 1118, 1144, 1162, 1210, 1222, 1280, 1302, 1304, 1343, 1371, 1397, 1412, 1436, 1461, 1470, 1474, 1486, 1490, 1507, 1523, 1535, 1761, 3020, 3030, 3035, 3042, 3046, 3090, 3094, 3096, 3118, 3146, 3167, 3676
Zero-point energy: 5.091 eV
Entropy at 298.15 K (vibrations below 60 cm^-1 counted as 60): 434.0 J/(mol K)
Rotational constants (GHz): 1.681, 1.125, 0.791

### CC(=O)CCOCOCOC(F)(F)F, C7H11F3O4

Frequencies (harmonic, cm-1): 12, 31, 46, 52, 77, 86, 126, 142, 172, 204, 252, 260, 317, 346, 421, 441, 468, 473, 477, 574, 620, 626, 629, 701, 774, 817, 891, 948, 963, 981, 1024, 1028, 1066, 1103, 1128, 1144, 1188, 1199, 1204, 1224, 1254, 1265, 1290, 1319, 1324, 1351, 1386, 1408, 1428, 1447, 1453, 1473, 1480, 1486, 1521, 1530, 1562, 1779, 3025, 3040, 3043, 3045, 3084, 3085, 3099, 3114, 3138, 3163, 3165
Zero-point energy: 5.207 eV
Entropy at 298.15 K (vibrations below 60 cm^-1 counted as 60): 517.4 J/(mol K)
Rotational constants (GHz): 0.983, 0.400, 0.340